Reaction enthalpies from bond strengths, computed (isolated molecules, 298.15 K, bond dissociation enthalpies in kJ/mol, ±2 kJ/mol)

C=CC1CCN(C=C)CC1 + OO -> C=CO + C=CN1CCC(O)CC1; broken C-C in C=CC1CCN(C=C)CC1 420, O-O in OO 210; formed C-O in C=CO 459, C-O in C=CN1CCC(O)CC1 402; ΔH 630 - 861 = -231 kJ/mol